Computed bond dissociation enthalpies of NCC(COc1ccccc1)C1CC1 (isolated molecules, 298.15 K, ±0.03 eV)

bond,radicals formed,bond dissociation enthalpy (eV)
C-O,[CH2]C(CN)C1CC1 + [O]c1ccccc1,2.944
C-C,[CH2]N + [CH](COc1ccccc1)C1CC1,3.512
C-C,NC[CH]C1CC1 + [CH2]Oc1ccccc1,3.728
C-N,[NH2] + [CH2]C(COc1ccccc1)C1CC1,3.735
C-H,N[CH]C(COc1ccccc1)C1CC1 + [H],4.050
C-H,NCC([CH]Oc1ccccc1)C1CC1 + [H],4.187
C-H,NC[C](COc1ccccc1)C1CC1 + [H],4.209
N-H,[NH]CC(COc1ccccc1)C1CC1 + [H],4.293
C-C,NC[CH]COc1ccccc1 + [CH]1CC1,4.308
C-O,NCC(C[O])C1CC1 + [c]1ccccc1,4.399
C-H,NCC(COc1ccccc1)[C]1CC1 + [H],4.605
C-H,NCC(COc1ccccc1)C1[CH]C1 + [H],4.715
C-H,NCC(COc1c[c]ccc1)C1CC1 + [H],4.867
C-H,NCC(COc1[c]cccc1)C1CC1 + [H],4.886
C-H,NCC(COc1cc[c]cc1)C1CC1 + [H],4.925